Molecules heated until they break, 1.5 ps at each temperature, computed

| SMILES | first breaks at (K) | bonds broken | pieces |
| --- | --- | --- | --- |
| O=C(NC(F)(F)F)C12CC3CC(C[SiH2][N+](=O)[O-])(C1)CC(C1CC1)(C3)C2 | 3200 | C–C, C–H, C–Si, N–O and N–Si | C16H20F3NO, SiH2O, NO and H |
| CC(C)(C)c1ccc(C23CC(PC(=O)OC4CC4)(C2)C3)cc1 | 2500 | 2 C–C and C–P | C15H19 and C4H6O2P |
| [N-]=[N+]=NSSNC1CC12CC2[SiH3] | 2500 | N=N and S–S | C5H10NSSi, N2 and NS |
| NNNOC1CC12CC2ONNN | 1800 | 2 C–C, N–N and 2 N–O | C5H6O2, H4N3, H2N2 and H2N |
| O=C(N[N+](=O)[O-])C12CC(C3COCCOC(C45CC(C(=O)N[N+](=O)[O-])(C4)C5)CO3)(C1)C2 | 3200 | 4 C–C, C–H and 2 N–N | C12H16NO4, C5H7, CHNO and 2 NO2 |
| O=C(F)OSSc1ccc2c(c1)C1(SSOC(=O)F)c3ccccc3C2c2ccc(SSOC(=O)F)cc21 | 3200 | C–F and 2 O–S | C21H11F2O2S6, CFO2 and CO2 |
| COOc1ccsc1C(C)(C)C | 1800 | O–O | C8H11OS and CH3O |
| CC12CC(OOC34CC(C5CCCC(C67CC(OOC89CC(C)(C8)C9)(C6)C7)C5)(C3)C4)(C1)C2 | 1800 | 2 C–C and O–O | C22H31O3 and C6H9O |
| N#CSc1ccc([SiH]2O[SiH](c3ccc(SC#N)cc3)O[Si](c3ccc(SC#N)cc3)(c3ccc(SC#N)cc3)O2)cc1 | 3200 | C–S | C27H18N3O3S4Si3 and CN |
| O=C([SiH2][SiH2]C(=O)c1ccccc1)c1ccccc1 | 3200 | C–Si and Si–H | C7H8OSi2 and C7H6O |
| c1ccc(COC23CC(OCc4ccccc4)(C2)C3)cc1 | 2500 | C–C and C–O | C12H13O2 and C7H7 |
| BOC(=O)[SiH2]C(=O)OB | 3200 | B–O, C–O and C–Si | CH6B2O3Si and CO (carbon monoxide) |

* * *

SMILES,first breaks at (K),bonds broken,pieces
SNNNc1sc(NNNS)c(NNNS)c1NNNS,2500,3 N–N and N–S,"C4H8N7S2, H4N2S2, H2N2 and H2NS"
O=CCC1CC(C(=O)C=O)C1F,4000,5 C–C and C–H,"C3H4F, C2H3, CHO, 2 CO (carbon monoxide) and H"
SO[SiH]1O[SiH2]O[SiH](C/C=C/[SiH2]C23CC4CC(CC(C4)C2)C3)O1,4000,"C–Si, Si–H and S–H",C13H24O4SSi4 and H2 (hydrogen)
N#CNNCC(CNNC#N)(CNNC#N)CNNC#N,3200,"C–C, 4 C–N, 3 N–H and N–N","C5H8N3, CH2N3, CH3N, CHN2, CHN and 2 other small pieces"
OC(F)(F)[SiH](C(O)(F)F)[Si](C(O)(F)F)(C(O)(F)F)C(O)(F)F,2500,C–F and Si–Si,C3H3F7O3Si and C2H3F3O2Si
c1ccc(NNc2cc(NNc3ccccc3)c(NNc3ccccc3)c(NNc3ccccc3)c2NNc2ccccc2)cc1,2500,N–N,C30H30N9 and C6H6N
O=C(O)c1ccc(Oc2cc3ccc4c(Oc5ccc(C(=O)O)cc5)ccc5ccc(c2Oc2ccc(C(=O)O)cc2)c3c54)cc1,4000,2 C–O,C23H12O5 and 2 C7H5O2
CC(C)(S)c1cc2ccc3c(C(C)(C)S)cc(C(C)(C)S)c4ccc(c1)c2c34,3200,C–S,C25H27S2 and HS
CC(C)(C)B1NBN(C(C)(C)C)BN1C(C)(C)C,4000,"B–C, 2 B–N, 4 C–C and C–H","C6H15B3N3, C4H8, 2 CH3 and H"
O=C(O)[PH]1=NP(C(=O)O)(C(=O)O)=NP(C(=O)O)(C(=O)O)=N1,4000,"C=O, 2 C–O, 5 C–P, N–P and 3 O–H","P3H2N3, 2 CO2, H2O, 3 CO (carbon monoxide) and 2 HO"
Bc1cc(B)c2ccc3cccc4ccc1c2c43,none up to 4000,none,C16H12B2
C=COOPSc1ccc2c(c1)C1c3ccccc3C2(c2ccc(C(=O)C=C)cc2)c2cc(C34CC5CC(CC(C5)C3)C4)ccc21,4000,"C~C, 7 C–C, 2 C–H and O–O","C31H27O3PS, C6H4, C3H3 and CH3"